Geometry, calculated (gas phase, Å, at the energy minimum)

22
C8H10F3N
C 0.34 0.29 1.38
H -0.26 1.17 1.64
F 1.11 0.00 -3.22
H -1.77 -1.47 2.14
H 0.02 -1.62 0.46
C 1.65 -0.05 -1.99
C 1.46 0.66 0.42
H -2.43 -1.68 0.52
C -2.70 0.21 1.35
C -0.52 -0.67 0.56
H 0.70 -0.15 2.31
H -0.82 -0.68 -1.61
N -3.32 1.18 1.47
C -1.88 -0.99 1.16
F 1.79 -1.35 -1.69
C 0.80 0.68 -0.98
C -0.58 0.01 -0.81
H 2.24 -0.10 0.45
H 1.93 1.62 0.66
H 0.70 1.69 -1.36
H -1.35 0.78 -0.79
F 2.88 0.47 -2.08

Structure: N#CC[C@@H]1CC[C@@H](C(F)(F)F)C1

22
C8H10F3N
H 0.36 1.63 -0.04
N -0.52 -1.48 -4.07
H -1.25 -1.75 -0.84
H 1.95 0.89 0.07
H -1.41 -1.05 1.78
H 1.23 0.72 -2.66
C 0.42 -0.32 -0.94
C -0.54 -1.06 1.13
C -0.17 -0.68 -3.31
C -0.13 1.09 2.38
H -1.66 -0.08 -0.44
C 0.28 0.30 -2.32
C 0.47 0.06 1.46
F -1.26 1.61 1.89
H 1.13 -1.15 -1.00
F -0.43 0.57 3.58
H -0.45 1.12 -2.29
C 0.89 0.68 0.12
H 1.33 -0.34 2.00
F 0.71 2.11 2.60
C -0.89 -0.85 -0.35
H -0.06 -2.03 1.26

Structure: N#CC[C@@H]1CC[C@H](C(F)(F)F)C1

34
C16H16O2
H -3.38 1.53 -1.23
C -2.71 1.31 0.80
H 1.71 -1.58 -2.16
C 0.93 -1.04 2.21
C 0.34 1.45 -2.83
C -0.55 -1.46 2.25
C 0.71 0.12 -3.01
O 1.43 -2.69 0.57
C 1.44 1.45 -0.68
C 0.71 2.12 -1.66
H -0.22 1.97 -3.60
H -0.60 -2.52 2.02
C -2.21 -0.26 -0.95
C -1.49 -1.04 -0.05
H 0.43 3.15 -1.52
C 1.63 -1.55 0.95
H 3.34 -1.25 -0.24
H 1.74 1.98 0.22
C 2.58 -0.63 0.21
H 0.45 0.80 1.86
H -3.19 2.22 1.14
H -2.29 -0.57 -1.98
H 1.45 -1.52 3.04
C -2.82 0.92 -0.53
O 1.10 0.35 2.41
H -0.91 -1.30 3.27
H 3.03 0.08 0.91
C -1.38 -0.65 1.29
C 1.43 -0.54 -2.02
C 1.81 0.12 -0.85
C -1.99 0.53 1.70
H -1.02 -1.95 -0.38
H -1.92 0.83 2.74
H 0.44 -0.40 -3.91

Structure: O=C(Cc1ccccc1)[C@@H](O)Cc1ccccc1

35
C11H16N4O2S2
C -1.10 1.35 -3.77
C -1.82 1.78 2.55
C -0.22 0.65 -2.84
C 1.37 0.25 -0.04
S 1.48 1.24 -3.20
H -1.70 1.21 3.47
H -1.69 -2.50 3.61
H -2.82 1.62 2.15
N -0.85 1.44 1.52
H -1.80 0.73 -1.42
N 3.03 -1.44 -0.88
N -1.82 1.92 -4.48
H -0.22 -1.06 -0.65
H -1.72 2.84 2.78
O 0.04 -2.33 1.38
C 2.36 -0.05 -2.41
C -0.12 -0.02 -0.33
C 2.24 -0.37 -1.07
H -2.01 -0.07 0.72
C -1.98 -1.73 2.89
H 1.65 -0.14 0.94
H 0.09 1.58 1.87
H 3.62 -1.09 -3.94
H -0.55 1.94 -1.14
N 3.67 -1.84 -2.00
H -0.24 -0.41 -3.08
C -0.96 0.13 0.95
C 3.26 -1.00 -2.94
H 3.13 -1.98 -0.04
H -2.44 -0.89 3.40
C -0.71 0.89 -1.40
S -0.47 -1.21 2.13
O 0.36 -0.60 3.14
H -2.63 -2.15 2.13
H 1.55 1.33 -0.03

Structure: CN[C@@H]([C@@H]1Cc2[nH]ncc2S[C@H](C#N)C1)S(C)(=O)=O

24
C8H14OS
S 0.74 -2.13 2.83
H 0.03 2.13 0.52
C -0.03 -1.17 1.50
C -0.04 0.52 -0.93
C -0.30 1.09 0.47
H -0.73 2.51 -3.71
H -0.10 -2.81 0.10
C -0.46 -0.95 -0.97
C -0.76 1.31 -1.97
H -1.09 -1.21 1.73
H -1.37 1.08 0.68
H 1.49 0.33 1.37
H 0.91 1.93 -3.10
H 0.44 0.31 3.47
C 0.23 -1.77 0.12
H 1.31 -1.77 -0.06
C -0.17 1.95 -2.98
H -1.84 1.36 -1.88
H -0.25 -1.37 -1.95
H -1.55 -1.01 -0.83
C 0.41 0.29 1.55
H 1.03 0.57 -1.13
O 0.10 0.89 2.79
H 1.99 -2.06 2.36

Structure: C=C[C@@H]1CC[C@@H](S)[C@H](O)C1

24
C8H14OS
H -1.72 0.98 -2.36
H 2.17 -1.19 1.19
H 1.60 0.70 -0.49
H 1.22 -0.47 -2.45
C -0.31 -1.32 -0.18
C -1.37 -0.73 -1.10
C -0.34 1.55 -0.85
H -0.65 0.01 1.46
H 0.10 2.37 -1.42
H -1.18 2.67 0.50
H 0.31 -0.64 3.56
C 0.71 0.96 0.09
H -0.71 -2.18 0.35
C -0.89 0.51 -1.83
H 1.01 1.72 0.81
O -1.48 2.01 -0.13
H 2.00 -1.39 3.60
H -2.24 -0.44 -0.50
C 1.27 -0.85 1.70
C 0.20 -0.28 0.82
C 1.19 -0.97 3.02
S 0.29 0.16 -3.18
H 0.54 -1.69 -0.77
H -1.71 -1.47 -1.83

Structure: C=C[C@@H]1CC[C@H](S)[C@@H](O)C1